Computed forces (±0.009 eV/Å), one bond to hydrogen stretched or pressed. Atoms in the order of the SMILES, hydrogens last

| molecule | bond | relaxed length (Å) | length (Å) | force on H, away from its neighbour (eV/Å) | energy above the relaxed shape (eV) |
| --- | --- | --- | --- | --- | --- |
| O=C[C@@H]1C=CC2=CC=C[C@@H]21 | C8–H16 | 1.080 | 1.188 | -2.825 | 0.169 |
| O=C1[C@@H](CCl)CC[C@@H]1C1CCC1 | C10–H22 | 1.092 | 0.961 | 6.288 | 0.361 |